Enthalpies of homolysis, computed (gas phase, 298.15 K, ±0.5 kcal/mol):

C1COC2CCNC2C1:

bond	radicals formed	enthalpy of homolysis (kcal/mol)
C-H	C1COC2CCN[C]2C1 + hydrogen atom, [H]	90.5
C-H	[CH]1CC2OCCCC2N1 + hydrogen atom, [H]	90.9
N-H	C1COC2CC[N]C2C1 + hydrogen atom, [H]	91.1
C-H	[CH]1CCC2NCCC2O1 + hydrogen atom, [H]	96.1
C-H	C1CO[C]2CCNC2C1 + hydrogen atom, [H]	96.4
C-H	[CH]1CCOC2CCNC12 + hydrogen atom, [H]	98.2
C-H	[CH]1CNC2CCCOC12 + hydrogen atom, [H]	98.5
C-H	[CH]1COC2CCNC2C1 + hydrogen atom, [H]	98.7

CN(C)CCCCCO:

bond	radicals formed	enthalpy of homolysis (kcal/mol)
C-N	methyl radical, [CH3] + C[N]CCCCCO	79.2
C-N	C[N]C + [CH2]CCCCO	80.2
C-C	[CH2]N(C)C + [CH2]CCCO	81.9
C-C	[CH2]CCCN(C)C + [CH2]O	87.2
C-C	[CH2]CN(C)C + [CH2]CCO	89.8
C-C	[CH2]CCN(C)C + [CH2]CO	90.1
C-H	CN(C)CCCC[CH]O + hydrogen atom, [H]	92.9
C-H	CN(C)[CH]CCCCO + hydrogen atom, [H]	93.4
C-H	[CH2]N(C)CCCCCO + hydrogen atom, [H]	93.6
C-H	CN(C)CC[CH]CCO + hydrogen atom, [H]	94.6
C-O	[CH2]CCCCN(C)C + hydroxyl radical, [OH]	95.2
C-H	CN(C)CCC[CH]CO + hydrogen atom, [H]	95.7
C-H	CN(C)C[CH]CCCO + hydrogen atom, [H]	97.7
O-H	CN(C)CCCCC[O] + hydrogen atom, [H]	105.4

ONc1cnn[nH]1:

bond	radicals formed	enthalpy of homolysis (kcal/mol)
N-O	hydroxyl radical, [OH] + [NH]c1cnn[nH]1	44.7
N-H	O[N]c1cnn[nH]1 + hydrogen atom, [H]	72.4
O-H	[O]Nc1cnn[nH]1 + hydrogen atom, [H]	73.3
C-N	[NH]O + [c]1cnn[nH]1	90.0
N-H	ONC1=CN=N[N]1 + hydrogen atom, [H]	92.8
C-H	ONc1[c]nn[nH]1 + hydrogen atom, [H]	120.2

CS(=O)(=O)CCC#N:

bond	radicals formed	enthalpy of homolysis (kcal/mol)
C-S	C[S](=O)=O + [CH2]CC#N	71.4
C-S	methyl radical, [CH3] + N#CCC[S](=O)=O	73.6
C-C	[CH2]S(C)(=O)=O + [CH2]C#N	84.5
C-H	CS(=O)(=O)C[CH]C#N + hydrogen atom, [H]	92.5
C-H	CS(=O)(=O)[CH]CC#N + hydrogen atom, [H]	102.4
C-H	[CH2]S(=O)(=O)CCC#N + hydrogen atom, [H]	104.9
C-C	[CH2]CS(C)(=O)=O + [C]#N	118.2

C=CCNC(=O)NCC:

bond	radicals formed	enthalpy of homolysis (kcal/mol)
C-N	allyl radical, [CH2]C=C + CCNC([NH])=O	75.2
C-H	C=C[CH]NC(=O)NCC + hydrogen atom, [H]	79.4
C-C	[CH2]NC(=O)NCC=C + methyl radical, [CH3]	84.3
C-N	C=CCNC([NH])=O + ethyl radical, [CH2]C	90.2
C-C	vinyl radical, [CH]=C + [CH2]NC(=O)NCC	93.7
C-N	C=CCN[C]=O + CC[NH]	93.7
C-H	C=CCNC(=O)N[CH]C + hydrogen atom, [H]	93.8
C-N	C=CC[NH] + CCN[C]=O	93.9
N-H	C=CCNC(=O)[N]CC + hydrogen atom, [H]	101.4
N-H	C=CC[N]C(=O)NCC + hydrogen atom, [H]	102.0
C-H	[CH2]CNC(=O)NCC=C + hydrogen atom, [H]	102.2
C-H	C=[C]CNC(=O)NCC + hydrogen atom, [H]	109.1
C-H	[CH]=CCNC(=O)NCC + hydrogen atom, [H]	111.5

CC(CO)C(=O)O:

bond	radicals formed	enthalpy of homolysis (kcal/mol)
C-C	C[CH]C(=O)O + [CH2]O	80.9
C-C	methyl radical, [CH3] + O=C(O)[CH]CO	85.1
C-H	C[C](CO)C(=O)O + hydrogen atom, [H]	92.2
C-C	C[CH]CO + O=[C]O	93.4
C-H	CC([CH]O)C(=O)O + hydrogen atom, [H]	95.4
C-O	[CH2]C(C)C(=O)O + hydroxyl radical, [OH]	96.6
C-H	[CH2]C(CO)C(=O)O + hydrogen atom, [H]	102.2
O-H	CC(C[O])C(=O)O + hydrogen atom, [H]	107.2
C-O	CC([C]=O)CO + hydroxyl radical, [OH]	110.0
O-H	CC(CO)C([O])=O + hydrogen atom, [H]	110.8

CCCC#N:

bond	radicals formed	enthalpy of homolysis (kcal/mol)
C-C	ethyl radical, [CH2]C + [CH2]C#N	83.1
C-C	methyl radical, [CH3] + [CH2]CC#N	91.3
C-H	CC[CH]C#N + hydrogen atom, [H]	92.9
C-H	C[CH]CC#N + hydrogen atom, [H]	100.2
C-H	[CH2]CCC#N + hydrogen atom, [H]	101.9
C-C	[CH2]CC + [C]#N	121.5

N#CCCS(N)(=O)=O:

bond	radicals formed	enthalpy of homolysis (kcal/mol)
C-S	[CH2]CC#N + N[S](=O)=O	74.3
N-S	N#CCC[S](=O)=O + amino radical, [NH2]	79.5
C-C	[CH2]C#N + [CH2]S(N)(=O)=O	84.2
C-H	N#C[CH]CS(N)(=O)=O + hydrogen atom, [H]	92.8
C-H	N#CC[CH]S(N)(=O)=O + hydrogen atom, [H]	102.2
N-H	N#CCCS([NH])(=O)=O + hydrogen atom, [H]	107.1
C-C	[C]#N + [CH2]CS(N)(=O)=O	118.3